Conformers (calculated, isolated molecules, atoms numbered as in the SMILES, hydrogens last, ±0.4 kJ/mol)

CCCC(=C=O)c1cccs1:

| conformer | shape | energy above the lowest (kJ/mol) |
| --- | --- | --- |
| 1 | C1-C2-C3-C4 -64°; C2-C3-C4-C5 109°; C3-C4-C7-C8 -12° | 0.00 |
| 2 | C1-C2-C3-C4 175°; C2-C3-C4-C5 113°; C3-C4-C7-C8 148° | 0.34 |
| 3 | C1-C2-C3-C4 70°; C2-C3-C4-C5 9°; C3-C4-C7-C8 -160° | 3.99 |
| 4 | C1-C2-C3-C4 -61°; C2-C3-C4-C5 -98°; C3-C4-C7-C8 -148° | 4.02 |

N/N=C\c1ccc(N)cc1:

| conformer | shape | energy above the lowest (kJ/mol) |
| --- | --- | --- |
| 1 | H11-N1-N2-C3 33°; N2-C3-C4-C5 36°; C6-C7-N8-H16 -157° | 0.00 |
| 2 | H11-N1-N2-C3 26°; N2-C3-C4-C5 117°; C6-C7-N8-H16 -26° | 9.10 |

CC(=O)CCS(N)(=O)=O:

| conformer | shape | energy above the lowest (kJ/mol) |
| --- | --- | --- |
| 1 | C1-C2-C4-C5 167°; C2-C4-C5-S6 -65°; C4-C5-S6-N7 97°; C5-S6-N7-H17 77°; hydrogen bond N7-H···O3 2.10 Å | 0.00 |
| 2 | C1-C2-C4-C5 180°; C2-C4-C5-S6 -180°; C4-C5-S6-N7 -180°; C5-S6-N7-H17 -116° | 2.11 |
| 3 | C1-C2-C4-C5 178°; C2-C4-C5-S6 -180°; C4-C5-S6-N7 -64°; C5-S6-N7-H17 -112° | 3.38 |
| 4 | C1-C2-C4-C5 156°; C2-C4-C5-S6 -87°; C4-C5-S6-N7 53°; C5-S6-N7-H17 89° | 4.50 |
| 5 | C1-C2-C4-C5 -138°; C2-C4-C5-S6 82°; C4-C5-S6-N7 -167°; C5-S6-N7-H17 108° | 5.00 |

N#CC/C(=N\O)c1ccccc1:

| conformer | shape | energy above the lowest (kJ/mol) |
| --- | --- | --- |
| 1 | C2-C3-C4-N5 92°; C4-N5-O6-H15 -179°; C3-C4-C7-C8 22° | 0.00 |
| 2 | C2-C3-C4-N5 -123°; C4-N5-O6-H15 180°; C3-C4-C7-C8 15° | 1.59 |